# Computed isomers (isolated molecules, 298.15 K)

## C6H7ClO (±0.016 eV)

isomer: enthalpy above the lowest of these (eV)
CC(=O)C=C=CCCl: 0.000
CC(=O)CC=C=CCl: 0.216
ClCCC#C[C@@H]1CO1: 1.415

## C9H19FO2Si (±0.01 eV)

C[Si](C)(C)[C@@H]1OC[C@@H](CO)C[C@@H]1F: 0.000
C[Si](C)(C)[C@@H]1OC[C@H](CO)C[C@@H]1F: 0.001
C[Si](C)(C)[C@@H]1OC[C@H](CO)C[C@H]1F: 0.014
C[Si](C)(C)[C@@H]1OC[C@@H](CO)C[C@H]1F: 0.029

## C4H5ClO2 (±0.007 eV)

O=C(/C=C\O)CCl: 0.000
O=C(/C=C/O)CCl: 0.335